**Bond lengths and angles (computed, isolated molecules, atoms numbered as in the SMILES, hydrogens last)**

**NN[C@@H]1CNCOC[C@H]1B(O)O**

bond	length (Å)
N1-N2	1.437
N2-C3	1.465
C3-C4	1.523
C4-N5	1.459
N5-C6	1.448
C6-O7	1.396
O7-C8	1.424
C8-C9	1.526
C9-B10	1.591
B10-O11	1.356
B10-O12	1.367
C9-C3	1.561

angle	value (degrees)
N1-N2-C3	111.6
N2-C3-C4	105.5
N2-C3-C9	113.8
C4-C3-C9	114.8
C3-C4-N5	111.4
C4-N5-C6	113.2
N5-C6-O7	112.8
C6-O7-C8	114.2
O7-C8-C9	113.6
C8-C9-B10	111.8
C8-C9-C3	116.7
B10-C9-C3	110.4
C9-B10-O11	122.0
C9-B10-O12	119.1

**C=C[C@@H](N)C(=O)NCNC(C)=O**

bond	length (Å)
C1=C2	1.331
C2-C3	1.507
C3-N4	1.454
C3-C5	1.531
C5=O6	1.223
C5-N7	1.349
N7-C8	1.444
C8-N9	1.442
N9-C10	1.363
C10-C11	1.507
C10=O12	1.219

angle	value (degrees)
C1-C2-C3	124.6
C2-C3-N4	116.7
C2-C3-C5	108.8
N4-C3-C5	111.5
C3-C5-O6	121.3
C3-C5-N7	115.7
O6-C5-N7	123.0
C5-N7-C8	119.0
N7-C8-N9	113.5
C8-N9-C10	119.4
N9-C10-C11	116.0
N9-C10-O12	121.8
C11-C10-O12	122.2

**N#Cc1cc(/C=N/O)nnc1OC(F)(F)F**

bond	length (Å)
N1#C2	1.157
C2-C3	1.431
C3:C4	1.371
C4:C5	1.405
C5-C6	1.463
C6=N7	1.276
N7-O8	1.385
C5:N9	1.328
N9:N10	1.337
N10:C11	1.307
C11-O12	1.359
O12-C13	1.375
C13-F14	1.318
C13-F15	1.319
C13-F16	1.320
C11:C3	1.410

angle	value (degrees)
N1-C2-C3	179.1
C2-C3-C4	122.4
C2-C3-C11	121.4
C4-C3-C11	116.2
C3-C4-C5	117.3
C4-C5-C6	122.2
C4-C5-N9	123.0
C6-C5-N9	114.9
C5-C6-N7	118.8
C6-N7-O8	110.9
C5-N9-N10	119.8
N9-N10-C11	119.4
N10-C11-O12	120.4
N10-C11-C3	124.3

**C=C[C@@H]1C[C@@H](N)C[C@@H](N(C)[C@H]2Cc3c(coc3Br)C[C@@H]2Br)S1**

bond	length (Å)
C1=C2	1.332
C2-C3	1.498
C3-C4	1.527
C4-C5	1.534
C5-N6	1.461
C5-C7	1.529
C7-C8	1.532
C8-N9	1.468
N9-C10	1.462
N9-C11	1.460
C11-C12	1.541
C12-C13	1.492
C13:C14	1.434
C14:C15	1.355
C15:O16	1.368
O16:C17	1.353
C17-Br18	1.851
C14-C19	1.496
C19-C20	1.525
C20-Br21	1.952
C8-S22	1.815
S22-C3	1.815
C20-C11	1.532
C17:C13	1.355

angle	value (degrees)
C1-C2-C3	127.0
C2-C3-C4	110.9
C2-C3-S22	111.3
C4-C3-S22	110.1
C3-C4-C5	114.0
C4-C5-N6	114.6
C4-C5-C7	112.0
N6-C5-C7	110.2
C5-C7-C8	115.5
C7-C8-N9	112.3
C7-C8-S22	109.1
N9-C8-S22	113.0
C8-N9-C10	110.7
C8-N9-C11	114.5

**C=C[C@@H]1C[C@H](N)C[C@@H](N(C)[C@@H]2Cc3c(coc3Br)C[C@H]2Br)S1**

bond	length (Å)
C1=C2	1.332
C2-C3	1.495
C3-C4	1.527
C4-C5	1.528
C5-N6	1.461
C5-C7	1.524
C7-C8	1.527
C8-N9	1.462
N9-C10	1.456
N9-C11	1.460
C11-C12	1.543
C12-C13	1.491
C13:C14	1.434
C14:C15	1.355
C15:O16	1.368
O16:C17	1.352
C17-Br18	1.851
C14-C19	1.497
C19-C20	1.526
C20-Br21	1.951
C8-S22	1.823
S22-C3	1.821
C20-C11	1.534
C17:C13	1.355

angle	value (degrees)
C1-C2-C3	123.9
C2-C3-C4	111.6
C2-C3-S22	107.1
C4-C3-S22	110.7
C3-C4-C5	113.6
C4-C5-N6	113.6
C4-C5-C7	111.6
N6-C5-C7	108.1
C5-C7-C8	113.5
C7-C8-N9	113.1
C7-C8-S22	108.9
N9-C8-S22	110.6
C8-N9-C10	112.1
C8-N9-C11	114.2

**C[C@@]1(N(O)CO[C@]2(C#N)Cc3nnccc3O2)CCNCNC1**

bond	length (Å)
C1-C2	1.527
C2-N3	1.493
N3-O4	1.432
N3-C5	1.436
C5-O6	1.431
O6-C7	1.383
C7-C8	1.481
C8#N9	1.156
C7-C10	1.540
C10-C11	1.500
C11:N12	1.314
N12:N13	1.345
N13:C14	1.329
C14:C15	1.403
C15:C16	1.365
C16-O17	1.361
C2-C18	1.530
C18-C19	1.525
C19-N20	1.461
N20-C21	1.458
C21-N22	1.446
N22-C23	1.453
C23-C2	1.544
O17-C7	1.442
C16:C11	1.393

angle	value (degrees)
C1-C2-N3	111.5
C1-C2-C18	109.5
C1-C2-C23	108.4
N3-C2-C18	107.2
N3-C2-C23	109.2
C18-C2-C23	111.1
C2-N3-O4	108.1
C2-N3-C5	115.5
O4-N3-C5	105.6
N3-C5-O6	111.5
C5-O6-C7	117.4
O6-C7-C8	112.3
O6-C7-C10	107.1
O6-C7-O17	111.2